**Tautomeric equilibria (computed, isolated molecules, 298.15 K, from a machine-learned potential, ±1.7 kJ/mol)**

tautomer A: tautomer B | ΔH (A to B) (kJ/mol) | ΔG (A to B) (kJ/mol) | B at equilibrium (%)
- Sc1csc(C2CC2)n1: S=C1CSC(C2CC2)=N1 | 27 | 30 | <1